## Enthalpies of isomers (calculated, gas phase, 298.15 K)

### C5H7NO2 (±0.8 kJ/mol)

isomer: enthalpy above the lowest of these (kJ/mol)
N#C[C@H]1CO[C@H](O)C1: 0.0
N#C[C@H]1CO[C@@H](O)C1: 2.2

### C8H14F3NO (±1 kJ/mol)

CC(C)(C)[C@H]1NC[C@@H]1OC(F)(F)F: 0.0
CC(C)(C)[C@H]1NC[C@H]1OC(F)(F)F: 15.1

### C6H5NO2 (±1.7 kJ/mol)

O=Cc1cccnc1O: 0.0
CC(=O)CC(=C=O)C#N: 115.1
CC#C[C@H]1C=C1[N+](=O)[O-]: 700.0

### CH4N2O3 (±1.2 kJ/mol)

NN(O)C(=O)O: 0.0
O=C(NO)NO: 95.9
NCO[N+](=O)[O-]: 210.0

### C5H6FNO (±0.8 kJ/mol)

F/C=C/C=N/[C@H]1CO1: 0.0
F/C=C\C=N\[C@H]1CO1: 1.7
F/C=C/C=N\[C@H]1CO1: 16.0
F/C=C\C=N/[C@H]1CO1: 17.5

### C3H5F2NO2S (±1.7 kJ/mol)

CSN(C(=O)O)C(F)F: 0.0
O=C(O)[C@H](NS)C(F)F: 45.7
O=[N+]([O-])CSCC(F)F: 308.7

### C7H12N4O (±0.9 kJ/mol)

CC(C)(N)c1c[nH]c(/C=N\O)n1: 0.0
CC(C)(N)c1c[nH]c(/C=N/O)n1: 4.5

### C13H17NO2 (±3 kJ/mol)

CC(=O)NCC(=O)c1cccc(C(C)C)c1: 0.0
C=C(CO/C=C/COC)c1ccc(N)cc1: 264.1